# Interaction energies (calculated, isolated molecules, molecules kept rigid in the shapes that they have in contact, zero with the same shapes far apart, from a machine-learned potential, ±0.4 kJ/mol)

## methylamine, CN and dimethyl sulfoxide, CS(C)=O, N···S

distance (Å)  interaction energy (kJ/mol)
3.23          -15.2
3.43          -27.3
3.63          -30.1
3.83          -28.5
4.03          -25.2
4.33          -19.8
4.63          -15.0
5.13          -9.4
5.63          -6.0
6.63          -2.8
7.63          -1.5
9.63          -0.6

## O=C(O)CF and dimethyl sulfide, CSC, H···S

distance (Å)  interaction energy (kJ/mol)
1.80          -16.5
2.00          -37.3
2.20          -42.0
2.40          -39.5
2.60          -34.3
2.90          -26.0
3.20          -19.0
3.70          -11.1
4.20          -6.7
5.20          -2.8
6.20          -1.3
8.20          -0.4

## dimethylamine, CNC and hydrazine, NN, N···H

distance (Å)  interaction energy (kJ/mol)
1.75          -7.6
1.95          -20.4
2.15          -23.3
2.35          -21.8
2.55          -18.7
2.85          -13.7
3.15          -9.7
3.65          -5.3
4.15          -2.9
5.15          -1.0
6.15          -0.3
8.15          -0.1

## C/N=C(/C)O and methylamine, CN, H···N

distance (Å)  interaction energy (kJ/mol)
1.42          -16.7
1.62          -41.2
1.82          -46.5
2.02          -43.7
2.22          -38.1
2.52          -29.2
2.82          -21.7
3.32          -13.4
3.82          -8.5
4.82          -4.0
5.82          -2.0
7.82          -0.8

## dimethylamine, CNC and benzene, c1ccccc1, C···C

distance (Å)  interaction energy (kJ/mol)
3.20          -7.5
3.40          -15.3
3.60          -17.0
3.80          -16.0
4.00          -14.0
4.30          -10.7
4.60          -8.0
5.10          -4.8
5.60          -3.0
6.60          -1.3
7.60          -0.6
9.60          -0.2

## CCS(N)(=O)=O and hydrogen fluoride, F, O···H

distance (Å)  interaction energy (kJ/mol)
1.30          -6.9
1.50          -40.4
1.70          -47.3
1.90          -43.8
2.10          -36.8
2.40          -26.2
2.70          -17.8
3.20          -9.0
3.70          -4.6
4.70          -1.3
5.70          -0.4
7.70          -0.1